## Reaction thermochemistry, calculated (gas phase, 298.15 K, ±2 to 5 kJ/mol)

reaction	type	reaction enthalpy (kJ/mol)
C=CC=C(C(N)=O)C(=O)c1ccc([N+](=O)[O-])cc1 + C=CC=C (1,3-butadiene) → NC(=O)C(=CC1CC=CCC1)C(=O)c1ccc([N+](=O)[O-])cc1	Diels-Alder reaction with 1,3-butadiene	-153.4
C=CC=C(C(N)=O)C(=O)c1ccc([N+](=O)[O-])cc1 + [H][H] (hydrogen) → CCC=C(C(N)=O)C(=O)c1ccc([N+](=O)[O-])cc1	hydrogenation of the C=C bond	-112.1
C=CC=C(C)C=O + C#N (hydrogen cyanide) → C=CC=C(C)C(O)C#N	addition of hydrogen cyanide to the carbonyl group	-32.6
C=CC=C(C)C=O + [H][H] (hydrogen) → CCC=C(C)C=O	hydrogenation of the C=C bond	-109.3
C=CC=C(C=C)C(=O)C1CC1 + [H][H] (hydrogen) → C=CC=C(C=C)C(=O)CCC	opening of the three-membered ring with hydrogen	-139.7
C=CC=C(C=C)C(=O)C1CC1 + BrBr (bromine) → C=CC(Br)C(Br)(C=C)C(=O)C1CC1	addition of bromine to the C=C bond	-79.1
C=CC=C(C=O)B(O)O + NO (hydroxylamine) → C=CC=C(C=NO)B(O)O + O (water)	oxime formation	-48.8
C=CC=C(C=O)B(O)O + C (methane) → C=CC=C(C)B(O)O + C=O (formaldehyde)	exchange of groups with methane	81.9
C=CC=C(C=O)C(=O)C(=O)OC + O (water) → C=CC=C(C=O)C(O)(O)C(=O)OC	hydration of the carbonyl group	-37.1
C=CC=C(C=O)C(=O)C(=O)OC + [H][H] (hydrogen) → CCC=C(C=O)C(=O)C(=O)OC	hydrogenation of the C=C bond	-111.9
C=CC=C(C=O)C(=O)c1ccc([N+](=O)[O-])cc1 + C=CC=C (1,3-butadiene) → C=CC1CC=CCC1(C=O)C(=O)c1ccc([N+](=O)[O-])cc1	Diels-Alder reaction with 1,3-butadiene	-133.5
C=CC=C(C=O)C(=O)c1ccc([N+](=O)[O-])cc1 + ClCl (chlorine) → C=CC=C(C=O)C(=O)c1ccc([N+](=O)[O-])cc1Cl + Cl (hydrogen chloride)	chlorination of the aromatic ring	-108.6
C=CC=C(C=O)C(C)(C)C + [H][H] (hydrogen) → C=CC=C(CO)C(C)(C)C	hydrogenation of the C=O bond	-61.6
C=CC=C(C=O)C(C)(C)C + C (methane) → C=CC=C(C)C(C)(C)C + C=O (formaldehyde)	exchange of groups with methane	48.4
C=CC=C(C=O)C(C)=O + CN (methylamine) → C=CC=C(C=O)C(C)=NC + O (water)	imine formation with methylamine	-0.2
C=CC=C(C=O)C(C)=O + Br (hydrogen bromide) → C=CC(Br)C(C=O)C(C)=O	addition of hydrogen bromide to the C=C bond	-35.0